Tautomers, computed (isolated molecules, 298.15 K, ±2 kJ/mol)

tautomer A: tautomer B, ΔH (A to B) (kJ/mol), ΔG (A to B) (kJ/mol), B at equilibrium (%)
- OC(=CCl)OCCc1ccccc1: O=C(CCl)OCCc1ccccc1, -93.6, -94.8, >99